# Geometry and vibrations (computed, gas phase, Å, at the energy minimum)

## FC(F)(F)[C@]12CCCO[C@H]1C2, C7H9F3O

20
FC(F)(F)[C@]12CCCO[C@H]1C2 C7H9F3O
H 2.304 1.322 -0.935
F -1.169 0.807 2.648
C -1.551 0.487 1.403
C 0.773 0.834 0.499
H 1.357 0.808 1.419
H 2.241 -0.390 -0.537
C -0.800 -0.968 -0.550
F -2.024 1.611 0.844
C 1.629 0.495 -0.717
H 0.051 1.069 -2.068
H 0.399 1.853 0.381
H 0.778 -1.945 0.626
F -2.587 -0.354 1.515
C -0.238 -1.586 0.694
H 1.299 0.054 -2.815
C -0.420 -0.092 0.616
O -0.018 -0.969 -1.703
H -0.899 -2.150 1.334
C 0.729 0.224 -1.905
H -1.853 -1.109 -0.751

Frequencies (harmonic, cm-1): 62, 103, 157, 218, 258, 305, 347, 384, 422, 457, 490, 528, 581, 590, 671, 736, 803, 875, 883, 919, 962, 964, 992, 1035, 1062, 1080, 1109, 1132, 1166, 1181, 1193, 1226, 1230, 1278, 1316, 1340, 1360, 1378, 1386, 1415, 1444, 1488, 1491, 1512, 1515, 3003, 3048, 3052, 3093, 3105, 3123, 3155, 3171, 3253
Zero-point energy: 413.0 kJ/mol
Entropy at 298.15 K (vibrations below 60 cm^-1 counted as 60): 397.2 J/(mol K)
Rotational constants (GHz): 2.016, 0.864, 0.781

## FC(F)(F)[C@]12CCS[C@H]1C2, C6H7F3S

17
FC(F)(F)[C@]12CCS[C@H]1C2 C6H7F3S
H 0.620 -0.967 -1.678
H -0.589 1.283 1.799
C -1.087 -0.671 0.832
C 0.244 -0.190 0.315
H -1.807 -1.027 0.110
C -0.809 0.666 -1.725
H 1.311 0.624 -1.331
F 2.420 0.422 0.938
C -0.757 0.793 0.852
F 1.212 -0.557 2.427
S -1.365 1.843 -0.457
F 1.997 -1.680 0.762
H -1.598 -0.056 -1.924
H -0.610 1.216 -2.641
C 1.465 -0.500 1.113
H -1.089 -1.184 1.782
C 0.443 -0.017 -1.174

Frequencies (harmonic, cm-1): 57, 121, 187, 234, 271, 307, 390, 407, 450, 510, 577, 594, 633, 700, 712, 750, 860, 903, 933, 952, 990, 1019, 1039, 1057, 1076, 1140, 1179, 1188, 1200, 1219, 1258, 1308, 1335, 1348, 1438, 1486, 1493, 1511, 3060, 3078, 3111, 3138, 3149, 3206, 3243
Zero-point energy: 327.9 kJ/mol
Entropy at 298.15 K (vibrations below 60 cm^-1 counted as 60): 387.4 J/(mol K)
Rotational constants (GHz): 2.275, 0.816, 0.763

## FC(F)(F)[C@]12CCSCC[C@@H]1CC2, C9H13F3S

26
FC(F)(F)[C@]12CCSCC[C@@H]1CC2 C9H13F3S
C 1.212 0.286 -1.306
C 0.816 -0.163 0.084
C -2.299 0.169 -0.655
C 0.831 1.579 1.406
H -0.816 -3.230 -0.346
F 2.335 -0.332 -1.704
S -2.284 -1.477 0.107
H 0.534 -1.939 1.194
H -1.983 0.040 -1.687
C -0.723 -2.158 -0.523
F 1.453 1.603 -1.381
H 1.409 -2.205 -0.305
C -1.462 1.256 0.043
H -1.146 1.987 -0.704
C 0.566 -1.667 0.138
H 1.956 -0.234 1.947
H 1.037 2.470 0.817
H -0.705 -2.013 -1.601
H 2.810 0.714 0.714
C -0.271 0.697 0.787
F 0.285 0.025 -2.242
C 1.832 0.439 1.101
H -2.084 1.789 0.765
H -3.350 0.455 -0.676
H -0.655 0.051 1.577
H 0.701 1.857 2.449

Frequencies (harmonic, cm-1): 62, 114, 147, 186, 212, 228, 250, 280, 292, 317, 372, 382, 417, 491, 505, 531, 572, 598, 654, 664, 711, 736, 762, 825, 859, 869, 931, 951, 991, 998, 1009, 1033, 1068, 1101, 1117, 1146, 1171, 1182, 1191, 1206, 1221, 1238, 1247, 1251, 1276, 1288, 1294, 1310, 1332, 1356, 1377, 1399, 1430, 1466, 1476, 1484, 1492, 1501, 1515, 3034, 3035, 3059, 3065, 3075, 3076, 3080, 3083, 3084, 3123, 3132, 3132, 3148
Zero-point energy: 557.5 kJ/mol
Entropy at 298.15 K (vibrations below 60 cm^-1 counted as 60): 439.2 J/(mol K)
Rotational constants (GHz): 1.055, 0.628, 0.569

## FC(F)(F)[C@]12CON[C@H]1CCO2, C6H8F3NO2

20
FC(F)(F)[C@]12CON[C@H]1CCO2 C6H8F3NO2
F 2.375 0.806 0.435
H -0.723 1.540 -2.163
F 2.245 -1.341 0.278
H -1.104 -1.134 1.958
C 0.222 -0.160 0.540
O -0.284 1.047 1.057
H 0.832 -0.203 -1.593
C -0.574 -1.359 1.037
F 1.915 -0.374 2.178
H 0.481 2.476 -0.240
C -0.894 1.086 -1.191
H -1.947 0.827 -1.095
H -1.204 2.690 0.279
C -0.460 1.963 -0.032
C 1.701 -0.263 0.867
O -1.538 -1.596 0.012
H -0.192 -2.183 -1.284
N -0.843 -1.400 -1.222
H 0.064 -2.239 1.164
C -0.070 -0.183 -0.985

Frequencies (harmonic, cm-1): 72, 97, 159, 187, 214, 284, 327, 353, 384, 448, 476, 553, 577, 597, 644, 736, 750, 805, 875, 884, 917, 945, 988, 1006, 1043, 1053, 1069, 1096, 1150, 1179, 1188, 1204, 1222, 1238, 1256, 1266, 1291, 1320, 1353, 1382, 1394, 1407, 1461, 1492, 1496, 1533, 3030, 3044, 3082, 3107, 3136, 3146, 3154, 3412
Zero-point energy: 397.7 kJ/mol
Entropy at 298.15 K (vibrations below 60 cm^-1 counted as 60): 404.6 J/(mol K)
Rotational constants (GHz): 1.394, 0.946, 0.771